## Geometry and vibrations of C[S@](=O)C[C@@H](C#N)C1CCC1, C8H13NOS (computed, gas phase, Å, at the energy minimum)

Vibrational wavenumbers, cm⁻¹: 41, 51, 78, 93, 111, 146, 211, 215, 242, 255, 347, 354, 388, 414, 491, 576, 653, 702, 714, 786, 796, 827, 913, 940, 946, 955, 967, 975, 1006, 1044, 1102, 1111, 1119, 1150, 1180, 1209, 1233, 1262, 1264, 1268, 1280, 1294, 1318, 1335, 1359, 1396, 1443, 1455, 1475, 1484, 1492, 1518, 2289, 3040, 3042, 3045, 3055, 3058, 3065, 3075, 3117, 3119, 3129, 3141, 3148, 3159
Zero-point energy: 523.2 kJ/mol
Entropy at 298.15 K (vibrations below 60 cm^-1 counted as 60): 464.1 J/(mol K)
Rotational constants (GHz): 1.541, 0.549, 0.457

24
C8H13NOS
C -0.079 -3.803 -0.884
S -1.218 -2.417 -0.857
O -1.242 -1.845 -2.225
C -0.142 -1.316 0.096
C -0.781 0.068 0.198
C -1.945 0.037 1.092
N -2.833 0.018 1.832
C 0.217 1.111 0.683
C -0.222 2.590 0.698
C 1.197 2.962 0.214
C 1.366 1.505 -0.273
H 0.858 -3.483 -1.336
H -0.543 -4.576 -1.492
H 0.070 -4.168 0.131
H 0.794 -1.244 -0.461
H 0.035 -1.749 1.081
H -1.130 0.355 -0.799
H 0.610 0.822 1.660
H -0.576 3.002 1.639
H -0.966 2.778 -0.076
H 1.857 3.177 1.052
H 1.287 3.754 -0.524
H 2.333 1.026 -0.137
H 1.053 1.397 -1.312